**Conformers, computed (gas phase, atoms numbered as in the SMILES, hydrogens last, ±0.4 kJ/mol)**

**O=S(=O)(Nc1cnncc1Br)[C@@H]1C[C@@H]2CCCS[C@@H]21**

conformer: shape | energy above the lowest (kJ/mol)
1: O1-S2-N4-C5 -50°; S2-N4-C5-C6 18°; O1-S2-C12-C13 -83° | 0.00
2: O1-S2-N4-C5 41°; S2-N4-C5-C6 -13°; O1-S2-C12-C13 -61° | 0.97
3: O1-S2-N4-C5 174°; S2-N4-C5-C6 32°; O1-S2-C12-C13 48° | 1.72
4: O1-S2-N4-C5 -179°; S2-N4-C5-C6 -18°; O1-S2-C12-C13 20°; C13 on C14 axial; C12 on C19 axial | 2.18
5: O1-S2-N4-C5 175°; S2-N4-C5-C6 28°; O1-S2-C12-C13 156°; C13 on C14 axial; C12 on C19 axial | 4.11

**O=S(=O)(Nc1cnncc1Br)[C@@H]1C[C@H]2CCCS[C@H]21**

1: O1-S2-N4-C5 172°; S2-N4-C5-C6 25°; O1-S2-C12-C13 56°; C13 on C14 axial; C12 on C19 axial | 0.00
2: O1-S2-N4-C5 57°; S2-N4-C5-C6 -31°; O1-S2-C12-C13 -179°; C13 on C14 axial; C12 on C19 axial | 11.56
3: O1-S2-N4-C5 59°; S2-N4-C5-C6 -37°; O1-S2-C12-C13 -179°; C13 on C14 axial; C12 on C19 axial | 11.61
4: O1-S2-N4-C5 169°; S2-N4-C5-C6 44°; O1-S2-C12-C13 56°; C13 on C14 axial; C12 on C19 axial | 13.15
5: O1-S2-N4-C5 51°; S2-N4-C5-C6 -43°; O1-S2-C12-C13 60° | 14.08